Enthalpies of homolysis of O=C(O)c1nccc(Cl)n1, computed (isolated molecules, 298.15 K, ±0.5 kcal/mol)

bond: radicals formed | enthalpy of homolysis (kcal/mol)
C-O: O=[C]c1nccc(Cl)n1 + [OH] | 109.4
C-C: O=[C]O + Clc1ccn[c]n1 | 98.4
C-Cl: O=C(O)c1n[c]ccn1 + [Cl] | 92.0
O-H: [O]C(=O)c1nccc(Cl)n1 + [H] | 110.4
C-H: O=C(O)c1n[c]cc(Cl)n1 + [H] | 108.4
C-H: O=C(O)c1nc[c]c(Cl)n1 + [H] | 116.5